Bond lengths and angles (computed, isolated molecules, atoms numbered as in the SMILES, hydrogens last)

C/N=C\C=C/C(C)(C)C:

bond: length (Å)
C1-N2: 1.457
N2=C3: 1.279
C3-C4: 1.463
C4=C5: 1.345
C5-C6: 1.517
C6-C7: 1.530
C6-C8: 1.533
C6-C9: 1.532

angle: value (degrees)
C1-N2-C3: 118.5
N2-C3-C4: 127.0
C3-C4-C5: 126.9
C4-C5-C6: 130.0
C5-C6-C7: 107.8
C5-C6-C8: 111.0
C5-C6-C9: 111.2
C7-C6-C8: 108.3
C7-C6-C9: 108.2
C8-C6-C9: 110.3

C/N=C\C=C\C(C)(C)C:

bond: length (Å)
C1-N2: 1.458
N2=C3: 1.276
C3-C4: 1.463
C4=C5: 1.340
C5-C6: 1.503
C6-C7: 1.532
C6-C8: 1.523
C6-C9: 1.532

angle: value (degrees)
C1-N2-C3: 117.9
N2-C3-C4: 128.2
C3-C4-C5: 120.7
C4-C5-C6: 127.5
C5-C6-C7: 108.2
C5-C6-C8: 112.4
C5-C6-C9: 108.1
C7-C6-C8: 109.5
C7-C6-C9: 109.0
C8-C6-C9: 109.6

CC(=O)O[C@H](COC(F)(F)F)S(C)(=O)=O:

bond: length (Å)
C1-C2: 1.494
C2=O3: 1.199
C2-O4: 1.365
O4-C5: 1.415
C5-C6: 1.507
C6-O7: 1.433
O7-C8: 1.342
C8-F9: 1.336
C8-F10: 1.334
C8-F11: 1.320
C5-S12: 1.806
S12-C13: 1.761
S12=O14: 1.433
S12=O15: 1.431

angle: value (degrees)
C1-C2-O3: 127.0
C1-C2-O4: 110.4
O3-C2-O4: 122.6
C2-O4-C5: 115.3
O4-C5-C6: 112.7
O4-C5-S12: 107.0
C6-C5-S12: 114.9
C5-C6-O7: 108.0
C6-O7-C8: 114.9
O7-C8-F9: 112.3
O7-C8-F10: 112.5
O7-C8-F11: 108.0
F9-C8-F10: 106.8
F9-C8-F11: 108.5

O=C[C@H](Br)/C=C\c1ccncc1:

bond: length (Å)
O1=C2: 1.203
C2-C3: 1.515
C3-Br4: 1.974
C3-C5: 1.480
C5=C6: 1.340
C6-C7: 1.470
C7:C8: 1.395
C8:C9: 1.390
C9:N10: 1.334
N10:C11: 1.336
C11:C12: 1.387
C12:C7: 1.396

angle: value (degrees)
O1-C2-C3: 123.3
C2-C3-Br4: 103.7
C2-C3-C5: 113.8
Br4-C3-C5: 111.2
C3-C5-C6: 125.4
C5-C6-C7: 127.2
C6-C7-C8: 123.4
C6-C7-C12: 119.6
C8-C7-C12: 117.0
C7-C8-C9: 119.1
C8-C9-N10: 124.1
C9-N10-C11: 116.6
N10-C11-C12: 123.8
C11-C12-C7: 119.4

C=CCOC(=O)[C@H](N)CO:

bond: length (Å)
C1=C2: 1.331
C2-C3: 1.488
C3-O4: 1.444
O4-C5: 1.339
C5=O6: 1.205
C5-C7: 1.516
C7-N8: 1.453
C7-C9: 1.532
C9-O10: 1.405

angle: value (degrees)
C1-C2-C3: 123.0
C2-C3-O4: 107.4
C3-O4-C5: 114.8
O4-C5-O6: 124.1
O4-C5-C7: 111.3
O6-C5-C7: 124.5
C5-C7-N8: 113.1
C5-C7-C9: 109.3
N8-C7-C9: 108.1
C7-C9-O10: 109.9